# Calculated effects of one substituent (isolated molecules, 298.15 K, machine-learned potential, ±0.5 kcal/mol)

## Bond dissociation enthalpy

substituent        molecule                 product                          bond dissociation enthalpy (kcal/mol)
methylthio         CSc1cc[nH]c(=O)c1        CSc1[c]c(=O)[nH]cc1 + [H]        111.1
dimethylphosphino  CP(C)c1cc[nH]c(=O)c1     CP(C)c1[c]c(=O)[nH]cc1 + [H]     114.4
carboxy            O=C(O)c1cc[nH]c(=O)c1    O=C(O)c1[c]c(=O)[nH]cc1 + [H]    117.1
methoxycarbonyl    COC(=O)c1cc[nH]c(=O)c1   COC(=O)c1[c]c(=O)[nH]cc1 + [H]   116.9
trifluoromethyl    O=c1cc(C(F)(F)F)cc[nH]1  O=c1[c]c(C(F)(F)F)cc[nH]1 + [H]  117.6
carbamoyl          NC(=O)c1cc[nH]c(=O)c1    NC(=O)c1[c]c(=O)[nH]cc1 + [H]    118.1
formyl             O=Cc1cc[nH]c(=O)c1       O=Cc1[c]c(=O)[nH]cc1 + [H]       116.7
fluoromethyl       O=c1cc(CF)cc[nH]1        O=c1[c]c(CF)cc[nH]1 + [H]        116.3

substituent       molecule                               product                     bond dissociation enthalpy (kcal/mol)
fluoromethyl      CP(C)(=O)CCF                           [CH3] + C[P](=O)CCF         86.8
phenoxy           CP(C)(=O)COc1ccccc1                    [CH3] + C[P](=O)COc1ccccc1  87.6
trifluoromethoxy  CP(C)(=O)COC(F)(F)F                    [CH3] + C[P](=O)COC(F)(F)F  88.4
cyano             CP(C)(=O)CC#N                          [CH3] + C[P](=O)CC#N        88.4
cyclobutyl        CP(C)(=O)CC1CCC1                       [CH3] + C[P](=O)CC1CCC1     86.2
H                 trimethylphosphine oxide (CP(C)(C)=O)  [CH3] + C[P](C)=O           86.6
phenyl            CP(C)(=O)Cc1ccccc1                     [CH3] + C[P](=O)Cc1ccccc1   86.0
2-thienyl         CP(C)(=O)Cc1cccs1                      [CH3] + C[P](=O)Cc1cccs1    86.2

## Deprotonation enthalpy

substituent      molecule                           product                               deprotonation enthalpy (kcal/mol)
carboxy          O=C(O)CNc1cccc(-c2ccccc2)c1        O=C(O)C[N-]c1cccc(-c2ccccc2)c1        341.5
isopropyl        CC(C)CNc1cccc(-c2ccccc2)c1         CC(C)C[N-]c1cccc(-c2ccccc2)c1         359.2
hydroxy          OCNc1cccc(-c2ccccc2)c1             OC[N-]c1cccc(-c2ccccc2)c1             356.5
cyclopropyl      c1ccc(-c2cccc(NCC3CC3)c2)cc1       c1ccc(-c2cccc([N-]CC3CC3)c2)cc1       359.2
nitro            O=[N+]([O-])CNc1cccc(-c2ccccc2)c1  O=[N+]([O-])C[N-]c1cccc(-c2ccccc2)c1  347.1
methoxycarbonyl  COC(=O)CNc1cccc(-c2ccccc2)c1       COC(=O)C[N-]c1cccc(-c2ccccc2)c1       358.5
methyl           CCNc1cccc(-c2ccccc2)c1             CC[N-]c1cccc(-c2ccccc2)c1             360.6
fluoro           FCNc1cccc(-c2ccccc2)c1             FC[N-]c1cccc(-c2ccccc2)c1             354.6